Bond strengths, calculated (gas phase, 298.15 K, some bonds left out, machine-learned potential, ±0.5 kcal/mol):

CCc1csc(C(C)CC(F)(F)F)c1Cl

bond: radicals formed; bond dissociation enthalpy (kcal/mol)
C-C: [CH3] + [CH2]c1csc(C(C)CC(F)(F)F)c1Cl; 78.4
C-C: [CH2]C + CC(CC(F)(F)F)c1sc[c]c1Cl; 107.7
C-C: CCc1cs[c]c1Cl + C[CH]CC(F)(F)F; 108.2
C-C: CCc1csc([CH]CC(F)(F)F)c1Cl + [CH3]; 73.7
C-C: C[CH]c1scc(CC)c1Cl + [CH2]C(F)(F)F; 75.4
C-C: [CH2]C(C)c1scc(CC)c1Cl + F[C](F)F; 100.4
C-F: CCc1csc(C(C)C[C](F)F)c1Cl + [F]; 126.9
C-Cl: CCc1[c]c(C(C)CC(F)(F)F)sc1 + [Cl]; 99.8
C-H: [CH2]Cc1csc(C(C)CC(F)(F)F)c1Cl + [H]; 102.0
C-H: C[CH]c1csc(C(C)CC(F)(F)F)c1Cl + [H]; 87.7
C-H: CCc1[c]sc(C(C)CC(F)(F)F)c1Cl + [H]; 117.6
C-H: CCc1csc([C](C)CC(F)(F)F)c1Cl + [H]; 85.7
C-H: [CH2]C(CC(F)(F)F)c1scc(CC)c1Cl + [H]; 102.1
C-H: CCc1csc(C(C)[CH]C(F)(F)F)c1Cl + [H]; 102.5

CCc1csc(Cl)c1Cl

C-C: [CH3] + [CH2]c1csc(Cl)c1Cl; 78.3
C-C: [CH2]C + Clc1[c]csc1Cl; 107.8
C-Cl: CCc1cs[c]c1Cl + [Cl]; 99.0
C-Cl: CCc1[c]c(Cl)sc1 + [Cl]; 99.6
C-H: [CH2]Cc1csc(Cl)c1Cl + [H]; 102.0
C-H: C[CH]c1csc(Cl)c1Cl + [H]; 87.6
C-H: CCc1[c]sc(Cl)c1Cl + [H]; 117.5

CCc1n[nH]c2c1C(CCCC1NCCS1)CO2

C-C: [CH3] + [CH2]c1n[nH]c2c1C(CCCC1NCCS1)CO2; 79.5
C-C: [CH2]C + [c]1n[nH]c2c1C(CCCC1NCCS1)CO2; 108.0
C-C: CCc1n[nH]c2c1[CH]CO2 + [CH2]CCC1NCCS1; 78.3
C-C: [CH2]C1COc2[nH]nc(CC)c21 + [CH2]CC1NCCS1; 89.8
C-C: [CH2]CC1COc2[nH]nc(CC)c21 + [CH2]C1NCCS1; 89.5
C-C: [CH2]CCC1COc2[nH]nc(CC)c21 + [CH]1NCCS1; 82.5
C-H: [CH2]Cc1n[nH]c2c1C(CCCC1NCCS1)CO2 + [H]; 101.3
C-H: C[CH]c1n[nH]c2c1C(CCCC1NCCS1)CO2 + [H]; 89.3
N-H: CCC1=N[N]C2=C1C(CCCC1NCCS1)CO2 + [H]; 92.6
C-H: CCc1n[nH]c2c1[C](CCCC1NCCS1)CO2 + [H]; 86.7
C-H: CCc1n[nH]c2c1C([CH]CCC1NCCS1)CO2 + [H]; 98.0
C-H: CCc1n[nH]c2c1C(C[CH]CC1NCCS1)CO2 + [H]; 98.0
C-H: CCc1n[nH]c2c1C(CC[CH]C1NCCS1)CO2 + [H]; 97.4
C-H: CCc1n[nH]c2c1C(CCC[C]1NCCS1)CO2 + [H]; 90.0
N-H: CCc1n[nH]c2c1C(CCCC1[N]CCS1)CO2 + [H]; 94.1
C-H: CCc1n[nH]c2c1C(CCCC1N[CH]CS1)CO2 + [H]; 94.8
C-H: CCc1n[nH]c2c1C(CCCC1NC[CH]S1)CO2 + [H]; 91.9
C-H: CCc1n[nH]c2c1C(CCCC1NCCS1)[CH]O2 + [H]; 96.7

CCc1n[nH]cc1C=O

C-C: [CH3] + [CH2]c1n[nH]cc1C=O; 80.1
C-C: [CH2]C + O=Cc1[c]n[nH]c1; 111.2
C-C: CCc1[c]c[nH]n1 + [CH]=O; 107.8
C-H: [CH2]Cc1n[nH]cc1C=O + [H]; 102.3
N-H: CCC1=N[N]C=C1C=O + [H]; 108.0
C-H: CCc1n[nH][c]c1C=O + [H]; 119.3
C-H: CCc1n[nH]cc1[C]=O + [H]; 89.8

CCc1nc(C=O)n[nH]1

C-C: [CH3] + [CH2]c1nc(C=O)n[nH]1; 81.0
C-C: [CH2]C + O=Cc1n[c][nH]n1; 111.7
C-C: CCc1n[c]n[nH]1 + [CH]=O; 101.9
C-H: [CH2]Cc1nc(C=O)n[nH]1 + [H]; 102.4
C-H: C[CH]c1nc(C=O)n[nH]1 + [H]; 89.1
C-H: CCc1nc([C]=O)n[nH]1 + [H]; 91.9
N-H: CCC1=NC(C=O)=N[N]1 + [H]; 107.1

CCc1nc(F)nn1C

C-C: [CH2]C + Cn1[c]nc(F)n1; 111.5
C-F: CCc1n[c]nn1C + [F]; 132.0
C-N: CCC1=NC(F)=N[N]1 + [CH3]; 88.9
C-H: [CH2]Cc1nc(F)nn1C + [H]; 101.9
C-H: [CH2]n1nc(F)nc1CC + [H]; 94.6